# Reaction thermochemistry (computed, gas phase, 298.15 K, from a machine-learned potential, ±0.8 kcal/mol)

| reaction | heat of reaction (kcal/mol) | ΔG (kcal/mol) |
| --- | --- | --- |
| Cc1ccc(C(=O)CCC(=O)CF)cc1 + CN → CN=C(CCC(=O)CF)c1ccc(C)cc1 + O | 0.7 | 1.8 |
| Cc1ccc(C(=O)CCC(=O)CF)cc1 + [H][H] → Cc1ccc(C(=O)CCC(O)CF)cc1 | -16.2 | -7.6 |